## Computed deprotonation enthalpies of C=COCC=CO (gas phase, 298.15 K, ±0.4 kcal/mol)

ion formed: atom | deprotonation enthalpy (kcal/mol)
C=COCC=C[O-]: O | 345.9